Geometry and vibrations, computed (isolated molecules, Å, at the energy minimum)

**CS(=O)(=O)[C@]1(C(=O)[C@H]2C[C@@H]2/C=N/c2cncnn2)CCNC1, C13H17N5O3S**

Frequencies (harmonic, cm-1): 11, 19, 27, 46, 62, 68, 88, 101, 134, 147, 178, 183, 202, 221, 238, 267, 282, 290, 309, 336, 356, 362, 369, 391, 401, 454, 508, 518, 533, 571, 602, 632, 669, 686, 713, 751, 780, 785, 810, 849, 857, 872, 880, 894, 922, 938, 957, 959, 963, 975, 978, 996, 1015, 1015, 1043, 1054, 1078, 1083, 1090, 1110, 1121, 1135, 1137, 1155, 1165, 1201, 1208, 1212, 1235, 1236, 1264, 1283, 1317, 1320, 1334, 1352, 1362, 1366, 1375, 1390, 1401, 1436, 1457, 1458, 1460, 1487, 1487, 1495, 1500, 1515, 1543, 1612, 1692, 1740, 3044, 3049, 3063, 3064, 3075, 3123, 3128, 3140, 3150, 3168, 3180, 3189, 3202, 3213, 3214, 3252, 3508
Zero-point energy: 806.5 kJ/mol
Entropy at 298.15 K (vibrations below 60 cm^-1 counted as 60): 624.9 J/(mol K)
Rotational constants (GHz): 0.585, 0.120, 0.113

39
CS(=O)(=O)[C@]1(C(=O)[C@H]2C[C@@H]2/C=N/c2cncnn2)CCNC1
H 5.0401 -0.6741 -3.0207
C -1.6956 0.9231 1.3366
C -2.4059 2.0769 2.0648
H 1.5659 1.1941 3.1685
O -0.9883 2.4752 -0.3411
C -2.7893 -0.2018 1.2406
C -0.8826 0.4959 -2.4356
C 0.4713 0.4570 -1.7989
H -4.3773 1.9217 1.1690
O -0.9306 -0.0610 3.6282
C 0.7727 1.5814 2.5330
C 4.6385 -1.6467 -2.7684
H -1.2520 1.4714 -2.7116
H -4.4328 2.0436 2.9283
H -2.3996 -1.1942 1.4574
H -3.5654 -0.1075 3.0911
H -0.9368 -0.7993 -0.6224
S -0.3660 0.2464 2.3444
N 3.5936 -4.0297 -2.0909
C -1.1364 1.3113 -0.0311
N 5.3813 -2.7154 -2.9702
H 5.3661 -4.7798 -2.7689
C -0.7860 0.2122 -0.9649
C 3.3458 -1.7607 -2.2351
N 2.8496 -2.9409 -1.8875
H 0.9663 1.4019 -1.6314
H 0.8439 -1.6669 -2.1967
N 2.6025 -0.5873 -2.0349
N -3.8497 0.1685 2.1577
H -1.1649 -0.3293 -3.0721
H -2.2377 3.0177 1.5468
H 0.2771 2.4213 3.0102
H -3.1809 -0.2051 0.2212
H -2.0411 2.1630 3.0873
C 4.7992 -3.8728 -2.6185
C 1.3308 -0.7026 -2.0300
C -3.8761 1.6276 2.0928
O 0.2857 -0.7900 1.5956
H 1.1648 1.8551 1.5573

**CS(=O)(=O)[C@]1(C(=O)[C@H]2C[C@@H]2/C=N\c2cncnn2)CCNC1, C13H17N5O3S**

Frequencies (harmonic, cm-1): 23, 31, 39, 48, 60, 62, 85, 116, 127, 167, 176, 192, 199, 218, 262, 268, 281, 292, 311, 338, 347, 364, 370, 391, 425, 458, 504, 535, 549, 605, 624, 639, 660, 695, 709, 746, 773, 783, 828, 838, 841, 868, 882, 898, 930, 934, 956, 964, 967, 972, 980, 992, 999, 1018, 1041, 1044, 1078, 1081, 1090, 1107, 1119, 1132, 1142, 1163, 1163, 1196, 1200, 1216, 1227, 1236, 1276, 1281, 1314, 1327, 1335, 1350, 1358, 1362, 1378, 1389, 1419, 1434, 1457, 1457, 1460, 1486, 1491, 1495, 1498, 1520, 1539, 1609, 1697, 1737, 3062, 3067, 3070, 3074, 3108, 3126, 3136, 3137, 3147, 3170, 3186, 3186, 3204, 3208, 3216, 3248, 3505
Zero-point energy: 808.0 kJ/mol
Entropy at 298.15 K (vibrations below 60 cm^-1 counted as 60): 620.5 J/(mol K)
Rotational constants (GHz): 0.498, 0.177, 0.150

39
CS(=O)(=O)[C@]1(C(=O)[C@H]2C[C@@H]2/C=N\c2cncnn2)CCNC1
O 2.6464 -0.7460 2.2134
H 2.0136 -1.4176 -2.6583
N -2.0566 -0.8953 -1.4143
C -3.3544 -0.2763 -3.1885
H 1.0667 1.9242 -1.3481
C -1.3431 0.4045 2.7219
H 2.7142 2.1497 -0.7720
C -2.4234 -1.4789 1.3594
S 3.0017 0.2190 1.2105
H -3.3929 0.1834 -4.1650
C 1.9760 1.4024 -1.0515
C 3.1962 1.7779 2.0199
H -5.2924 -1.6843 -1.0142
C 1.5807 -0.5914 -2.1002
O 0.0662 2.0770 0.8868
C 1.3717 -0.9298 -0.6111
H 0.6227 -0.3324 -2.5526
C -0.3277 -0.0865 1.7420
C -3.1598 -1.3527 -0.8333
H -2.3138 -2.0896 2.2544
H 4.0742 1.6540 2.6499
H 0.3719 -1.3129 -0.4208
C -1.8246 -0.1386 1.4143
H 0.1695 -1.0248 1.9345
H -1.4112 1.4740 2.8488
N 2.4536 0.5802 -2.1473
N -2.1577 -0.3440 -2.6289
C 0.4108 0.9137 0.9255
H 2.3187 1.9830 2.6256
H -1.4951 -0.2008 3.6036
C -4.4044 -1.2820 -1.4842
H 3.3620 2.5628 1.2892
N -4.5109 -0.7265 -2.6715
H 3.3981 0.2856 -1.9242
O 4.1595 -0.0076 0.3918
H -2.1360 0.5790 0.6709
N -3.0639 -2.0129 0.3919
H 2.0958 -1.6700 -0.2714
C 1.5976 0.4305 0.1032